Computed bonds broken and formed (isolated molecules, 298.15 K, bond dissociation enthalpies in kcal/mol, ±0.6 kcal/mol)

c1cc2nc(C3CC3)[nH]c2cc1C1CC1 + chlorine (ClCl) -> hydrogen chloride (Cl) + Clc1cc(C2CC2)cc2[nH]c(C3CC3)nc12
Broken: H-C in c1cc2nc(C3CC3)[nH]c2cc1C1CC1 114.2, Cl-Cl in chlorine (ClCl) 57.8
Formed: H-Cl in hydrogen chloride (Cl) 103.0, C-Cl in Clc1cc(C2CC2)cc2[nH]c(C3CC3)nc12 97.7
ΔH = 172.0 - 200.7 = -28.7 kcal/mol

c1ccc(-c2nc3ccccc3[nH]2)cc1 + methane (C) -> Cc1ccc2[nH]c(-c3ccccc3)nc2c1 + hydrogen ([H][H])
Broken: C-H in c1ccc(-c2nc3ccccc3[nH]2)cc1 113.1, C-H in methane (C) 104.7
Formed: C-C in Cc1ccc2[nH]c(-c3ccccc3)nc2c1 103.1, H-H in hydrogen ([H][H]) 104.1
ΔH = 217.8 - 207.2 = 10.6 kcal/mol